Computed proton affinities (isolated molecules, 298.15 K, ±0.03 eV)

O=C(Cc1nn[nH]n1)c1cnnnc1:

ion formed	atom	proton affinity (eV)
O=C(Cc1nn[nH]n1)c1cn[nH+]nc1	N	9.178
O=C(Cc1nn[nH]n1)c1cnn[nH+]c1	N	9.049
O=C(Cc1n[nH]n[nH+]1)c1cnnnc1	N	8.840
O=C(Cc1nn[nH][nH+]1)c1cnnnc1	N	8.272
[OH+]=C(Cc1nn[nH]n1)c1cnnnc1	O	8.229
O=C(Cc1n[nH][nH+]n1)c1cnnnc1	N	7.975

O=C(Cc1nnc[nH]1)C1CC(O)NCCC1C(F)(F)F:

ion formed	atom	proton affinity (eV)
O=C(Cc1nnc[nH]1)C1CC(O)[NH2+]CCC1C(F)(F)F	N	10.014
O=C(Cc1[nH]cn[nH+]1)C1CC(O)NCCC1C(F)(F)F	N	10.004
O=C(Cc1n[nH+]c[nH]1)C1CC(O)NCCC1C(F)(F)F	N	9.991